# Computed conformers (gas phase, atoms numbered as in the SMILES, hydrogens last, machine-learned potential, ±0.4 kJ/mol)

## CCC[C@@H]1C[C@H]([C@@H](O)c2cccnc2)CN[C@@H](NN)[C@@H]1C

conformer: shape, energy above the lowest (kJ/mol)
1: C1-C2-C3-C4 179°; C2-C3-C4-C5 -57°; C5-C6-C7-O8 -66°; C6-C7-O8-H34 -31°; C6-C7-C9-C10 -124°; hydrogen bond O8-H···N16 1.90 Å, 0.00
2: C1-C2-C3-C4 178°; C2-C3-C4-C5 -72°; C5-C6-C7-O8 -57°; C6-C7-O8-H34 -176°; C6-C7-C9-C10 79°, 2.38
3: C1-C2-C3-C4 63°; C2-C3-C4-C5 -86°; C5-C6-C7-O8 63°; C6-C7-O8-H34 -53°; C6-C7-C9-C10 110°, 17.91
4: C1-C2-C3-C4 -60°; C2-C3-C4-C5 -52°; C5-C6-C7-O8 61°; C6-C7-O8-H34 178°; C6-C7-C9-C10 -67°; hydrogen bond N19-H···N16 2.23 Å, 19.53
5: C1-C2-C3-C4 176°; C2-C3-C4-C5 42°; C5-C6-C7-O8 55°; C6-C7-O8-H34 82°; C6-C7-C9-C10 -50°, 21.44

## O=C(C/C=N/c1nnnc2c1CCN2)NC1CCC1

1: O1-C2-C3-C4 163°; C2-C3-C4-N5 105°; C4-N5-C6-N7 46°; O1-C2-N15-C16 0°; C2-N15-C16-C17 -131°, 0.00
2: O1-C2-C3-C4 166°; C2-C3-C4-N5 105°; C4-N5-C6-N7 47°; O1-C2-N15-C16 0°; C2-N15-C16-C17 128°, 0.80
3: O1-C2-C3-C4 36°; C2-C3-C4-N5 127°; C4-N5-C6-N7 -38°; O1-C2-N15-C16 2°; C2-N15-C16-C17 111°, 5.73
4: O1-C2-C3-C4 -48°; C2-C3-C4-N5 -124°; C4-N5-C6-N7 37°; O1-C2-N15-C16 -1°; C2-N15-C16-C17 125°, 6.02

## C#CCC[SiH2][C@@H]1CO1

1: C2-C3-C4-Si5 -180°; C3-C4-Si5-C6 -59°; C4-Si5-C6-C7 135°, 0.00
2: C2-C3-C4-Si5 -180°; C3-C4-Si5-C6 66°; C4-Si5-C6-C7 22°, 0.61
3: C2-C3-C4-Si5 -60°; C3-C4-Si5-C6 84°; C4-Si5-C6-C7 133°, 0.80
4: C2-C3-C4-Si5 177°; C3-C4-Si5-C6 59°; C4-Si5-C6-C7 130°, 2.29
5: C2-C3-C4-Si5 -179°; C3-C4-Si5-C6 -177°; C4-Si5-C6-C7 134°, 2.64

## COc1nn[nH]c1NC(C)=O

1: C1-O2-C3-N4 -1°; N6-C7-N8-C9 0°; C7-N8-C9-C10 180°; hydrogen bond N6-H···O11 2.12 Å, 0.00
2: C1-O2-C3-N4 2°; N6-C7-N8-C9 -1°; C7-N8-C9-C10 -179°; hydrogen bond N6-H···O11 2.13 Å, 0.99